## Vibrations of COc1ccc([C@H]2C[N@@]2CCO)cc1, C11H15NO2 (computed, gas phase, harmonic)

Vibrational wavenumbers, cm⁻¹: 29, 49, 60, 101, 129, 157, 183, 228, 264, 290, 324, 354, 386, 425, 480, 489, 499, 522, 544, 596, 644, 702, 731, 765, 818, 829, 854, 876, 906, 952, 953, 981, 1003, 1031, 1051, 1081, 1105, 1110, 1126, 1136, 1139, 1171, 1183, 1198, 1213, 1223, 1246, 1276, 1288, 1313, 1337, 1350, 1377, 1388, 1407, 1447, 1454, 1480, 1490, 1507, 1513, 1518, 1519, 1559, 1626, 1665, 3006, 3010, 3023, 3081, 3091, 3100, 3114, 3144, 3160, 3175, 3190, 3207, 3207, 3221, 3770
Zero-point energy: 154.6 kcal/mol
Entropy at 298.15 K (vibrations below 60 cm^-1 counted as 60): 480.8 J/(mol K)
Rotational constants (GHz): 1.407, 0.344, 0.313